Computed isomers of C12H19FN3O2P (gas phase, 298.15 K, from a machine-learned potential, ±0.013 eV):

isomer	enthalpy above the lowest of these (eV)
C#C[C@H]([C@H](CC)c1conn1)[P@@](C)[C@@H](F)[C@H](O)CN	0.078
C#C[C@H]([C@H](CC)c1conn1)[P@](C)[C@@H](F)[C@@H](O)CN	0.057
C#C[C@H]([C@H](CC)c1conn1)[P@](C)[C@@H](F)[C@H](O)CN	0.028
C#C[C@H]([C@H](CC)c1conn1)[P@](C)[C@H](F)[C@@H](O)CN	0.000